## Computed conformers (isolated molecules, atoms numbered as in the SMILES, hydrogens last, ±0.4 kJ/mol)

### C#C[C@H]1CCC[C@@H](C(C)(C)CS(C)(=O)=O)C1

conformer,shape,energy above the lowest (kJ/mol)
1,C6-C7-C8-C9 -56°; C7-C8-C11-S12 54°; C8-C11-S12-C13 173°; C2 on C3 equatorial; C8 on C7 equatorial,0.00
2,C6-C7-C8-C9 -180°; C7-C8-C11-S12 -52°; C8-C11-S12-C13 -168°; C2 on C3 equatorial; C8 on C7 equatorial,0.34
3,C6-C7-C8-C9 -175°; C7-C8-C11-S12 -178°; C8-C11-S12-C13 -179°; C2 on C3 equatorial; C8 on C7 equatorial,5.38
4,C6-C7-C8-C9 -62°; C7-C8-C11-S12 161°; C8-C11-S12-C13 167°; C2 on C3 equatorial; C8 on C7 equatorial,5.70
5,C6-C7-C8-C9 -66°; C7-C8-C11-S12 62°; C8-C11-S12-C13 88°; C2 on C3 equatorial; C8 on C7 equatorial,5.98

### C#CCC(=C)[C@H]1CO1

conformer,shape,energy above the lowest (kJ/mol)
1,C2-C3-C4-C5 122°; C3-C4-C6-C7 110°,0.00
2,C2-C3-C4-C5 0°; C3-C4-C6-C7 108°,0.03
3,C2-C3-C4-C5 -121°; C3-C4-C6-C7 108°,0.86
4,C2-C3-C4-C5 -1°; C3-C4-C6-C7 -136°,3.29
5,C2-C3-C4-C5 118°; C3-C4-C6-C7 -137°,5.28

### CC#C/C=C\[C@H]1CO1

conformer,shape,energy above the lowest (kJ/mol)
1,C4-C5-C6-C7 148°,0.00
2,C4-C5-C6-C7 148°,0.01

### COc1ccc(P(=O)(O)O)o1

conformer,shape,energy above the lowest (kJ/mol)
1,C1-O2-C3-C4 0°; C5-C6-P7-O8 -2°; C6-P7-O9-H17 98°; C6-P7-O10-H18 167°,0.00
2,C1-O2-C3-C4 -2°; C5-C6-P7-O8 112°; C6-P7-O9-H17 130°; C6-P7-O10-H18 -141°,2.85
3,C1-O2-C3-C4 179°; C5-C6-P7-O8 0°; C6-P7-O9-H17 95°; C6-P7-O10-H18 -77°,3.56
4,C1-O2-C3-C4 -180°; C5-C6-P7-O8 -118°; C6-P7-O9-H17 149°; C6-P7-O10-H18 -121°,5.06